**Conformers, computed (isolated molecules, atoms numbered as in the SMILES, hydrogens last, machine-learned potential, ±0.4 kJ/mol)**

O=C[C@@H]1CN(O)CCO1

| conformer | shape | relative energy (kJ/mol) |
| --- | --- | --- |
| 1 | O1-C2-C3-C4 -49°; C4-N5-O6-H14 120°; C2 on C3 equatorial; O6 on N5 equatorial | 0.00 |
| 2 | O1-C2-C3-C4 121°; C4-N5-O6-H14 123°; C2 on C3 equatorial; O6 on N5 equatorial | 10.29 |
| 3 | O1-C2-C3-C4 135°; C4-N5-O6-H14 122°; C2 on C3 axial; O6 on N5 axial | 12.06 |
| 4 | O1-C2-C3-C4 117°; C4-N5-O6-H14 -122°; C2 on C3 equatorial; O6 on N5 axial | 14.33 |
| 5 | O1-C2-C3-C4 -56°; C4-N5-O6-H14 -113° | 31.25 |

C=C[C@@H]1CCN[C@@H](CC[C@@H]2CC[C@@H](OC(F)(F)F)N2)C1

| conformer | shape | relative energy (kJ/mol) |
| --- | --- | --- |
| 1 | C1-C2-C3-C4 -10°; N6-C7-C8-C9 -64°; C7-C8-C9-C10 176°; C8-C9-C10-C11 -66°; C12-C13-O14-C15 -155°; C2 on C3 axial; C8 on C7 equatorial | 0.00 |
| 2 | C1-C2-C3-C4 -121°; N6-C7-C8-C9 -60°; C7-C8-C9-C10 -179°; C8-C9-C10-C11 -177°; C12-C13-O14-C15 -155°; C2 on C3 axial; C8 on C7 equatorial | 0.26 |
| 3 | C1-C2-C3-C4 -10°; N6-C7-C8-C9 62°; C7-C8-C9-C10 -172°; C8-C9-C10-C11 -65°; C12-C13-O14-C15 -155°; C2 on C3 axial; C8 on C7 equatorial | 1.19 |
| 4 | C1-C2-C3-C4 -121°; N6-C7-C8-C9 -71°; C7-C8-C9-C10 108°; C8-C9-C10-C11 57°; C12-C13-O14-C15 -102°; C2 on C3 equatorial; C8 on C7 axial; hydrogen bond N19-H···N6 2.07 Å | 1.45 |
| 5 | C1-C2-C3-C4 -11°; N6-C7-C8-C9 -174°; C7-C8-C9-C10 -179°; C8-C9-C10-C11 -64°; C12-C13-O14-C15 -92°; C2 on C3 axial; C8 on C7 equatorial | 4.14 |

C=C[C@@H]1CCN[C@H](CC[C@@H]2CC[C@@H](OC(F)(F)F)N2)C1

| conformer | shape | relative energy (kJ/mol) |
| --- | --- | --- |
| 1 | C1-C2-C3-C4 123°; N6-C7-C8-C9 66°; C7-C8-C9-C10 -172°; C8-C9-C10-C11 -63°; C12-C13-O14-C15 -102°; C2 on C3 equatorial; C8 on C7 equatorial | 0.00 |
| 2 | C1-C2-C3-C4 1°; N6-C7-C8-C9 -61°; C7-C8-C9-C10 -179°; C8-C9-C10-C11 -65°; C12-C13-O14-C15 -101°; C2 on C3 equatorial; C8 on C7 equatorial | 3.96 |
| 3 | C1-C2-C3-C4 122°; N6-C7-C8-C9 -74°; C7-C8-C9-C10 67°; C8-C9-C10-C11 -93°; C12-C13-O14-C15 -155°; C2 on C3 equatorial; C8 on C7 equatorial | 17.73 |
| 4 | C1-C2-C3-C4 3°; N6-C7-C8-C9 56°; C7-C8-C9-C10 177°; C8-C9-C10-C11 179°; C12-C13-O14-C15 -101° | 28.80 |
| 5 | C1-C2-C3-C4 123°; N6-C7-C8-C9 59°; C7-C8-C9-C10 -89°; C8-C9-C10-C11 -67°; C12-C13-O14-C15 -159° | 30.83 |

C=CC/N=C/C=C\c1ccc([N+](=O)[O-])cc1

| conformer | shape | relative energy (kJ/mol) |
| --- | --- | --- |
| 1 | C1-C2-C3-N4 -126°; C2-C3-N4-C5 114°; N4-C5-C6-C7 172°; C6-C7-C8-C9 141°; C10-C11-N12-O13 0° | 0.00 |
| 2 | C1-C2-C3-N4 -5°; C2-C3-N4-C5 113°; N4-C5-C6-C7 173°; C6-C7-C8-C9 140°; C10-C11-N12-O13 -180° | 0.19 |
| 3 | C1-C2-C3-N4 3°; C2-C3-N4-C5 -119°; N4-C5-C6-C7 -175°; C6-C7-C8-C9 -140°; C10-C11-N12-O13 -2° | 0.26 |
| 4 | C1-C2-C3-N4 119°; C2-C3-N4-C5 112°; N4-C5-C6-C7 -176°; C6-C7-C8-C9 42°; C10-C11-N12-O13 -3° | 3.19 |
| 5 | C1-C2-C3-N4 123°; C2-C3-N4-C5 118°; N4-C5-C6-C7 176°; C6-C7-C8-C9 139°; C10-C11-N12-O13 -2° | 3.22 |

C=CC/N=C\C=C/c1ccc([N+](=O)[O-])cc1

| conformer | shape | relative energy (kJ/mol) |
| --- | --- | --- |
| 1 | C1-C2-C3-N4 -8°; C2-C3-N4-C5 91°; N4-C5-C6-C7 165°; C6-C7-C8-C9 -36°; C10-C11-N12-O13 0° | 0.00 |
| 2 | C1-C2-C3-N4 -129°; C2-C3-N4-C5 92°; N4-C5-C6-C7 164°; C6-C7-C8-C9 -37°; C10-C11-N12-O13 179° | 1.32 |
| 3 | C1-C2-C3-N4 124°; C2-C3-N4-C5 -91°; N4-C5-C6-C7 167°; C6-C7-C8-C9 143°; C10-C11-N12-O13 -1° | 3.23 |

N[C@@H](C(=O)c1ccc2ccnnc2n1)c1cc(O)c[nH]1

| conformer | shape | relative energy (kJ/mol) |
| --- | --- | --- |
| 1 | H21-N1-C2-C3 -38°; N1-C2-C3-O4 21°; C2-C3-C5-C6 -178°; N1-C2-C15-C16 -33°; C16-C17-O18-H29 178° | 0.00 |
| 2 | H21-N1-C2-C3 -78°; N1-C2-C3-O4 -128°; C2-C3-C5-C6 -167°; N1-C2-C15-C16 127°; C16-C17-O18-H29 3°; hydrogen bond N20-H···N14 2.17 Å | 2.56 |
| 3 | H21-N1-C2-C3 149°; N1-C2-C3-O4 3°; C2-C3-C5-C6 -159°; N1-C2-C15-C16 153°; C16-C17-O18-H29 -7° | 3.46 |
| 4 | H21-N1-C2-C3 -60°; N1-C2-C3-O4 15°; C2-C3-C5-C6 -172°; N1-C2-C15-C16 -43°; C16-C17-O18-H29 3° | 5.16 |
| 5 | H21-N1-C2-C3 64°; N1-C2-C3-O4 19°; C2-C3-C5-C6 180°; N1-C2-C15-C16 -29°; C16-C17-O18-H29 -1°; hydrogen bond N20-H···N14 2.26 Å | 5.44 |